**Calculated proton affinity by substituent (isolated molecules, 298.15 K, from a machine-learned potential, ±2 kJ/mol)**

substituent: molecule; product; proton affinity (kJ/mol)
- methylsulfonyl: CC(=O)NCOC(=O)CS(C)(=O)=O; CC(=O)NCOC(=[OH+])CS(C)(=O)=O; 848
- acetoxy: CC(=O)NCOC(=O)COC(C)=O; CC(=O)NCOC(=[OH+])COC(C)=O; 858
- phenyl: CC(=O)NCOC(=O)Cc1ccccc1; CC(=O)NCOC(=[OH+])Cc1ccccc1; 870
- methoxy: COCC(=O)OCNC(C)=O; COCC(=[OH+])OCNC(C)=O; 871
- carboxy: CC(=O)NCOC(=O)CC(=O)O; CC(=O)NCOC(=[OH+])CC(=O)O; 874
- hydroxymethyl: CC(=O)NCOC(=O)CCO; CC(=O)NCOC(=[OH+])CCO; 884
- methoxycarbonyl: COC(=O)CC(=O)OCNC(C)=O; COC(=O)CC(=[OH+])OCNC(C)=O; 889
- amino: CC(=O)NCOC(=O)CN; CC(=O)NCOC(=[OH+])CN; 893